Enthalpies of isomers (computed, isolated molecules, 298.15 K)

C11H13NO2 (±1 kJ/mol)

| isomer | ΔH relative to the lowest isomer listed (kJ/mol) |
| --- | --- |
| C=C[C@H](CO)O/C=C\c1ccncc1 | 0.0 |
| C=C[C@H](CO)O/C=C/c1ccncc1 | 4.1 |

C11H16 (±0.9 kJ/mol)

| isomer | ΔH relative to the lowest isomer listed (kJ/mol) |
| --- | --- |
| C#C[C@H]1C[C@H]1/C=C/C(C)(C)C | 0.0 |
| C#C[C@H]1C[C@@H]1/C=C/C(C)(C)C | 2.9 |
| C#C[C@H]1C[C@H]1/C=C\C(C)(C)C | 16.9 |
| C#C[C@H]1C[C@@H]1/C=C\C(C)(C)C | 18.9 |

C2H7BN2O4 (±1.7 kJ/mol)

| isomer | ΔH relative to the lowest isomer listed (kJ/mol) |
| --- | --- |
| N[C@H](CB(O)O)[N+](=O)[O-] | 0.0 |
| CN(CB(O)O)[N+](=O)[O-] | 107.4 |

C5H11NS (±0.7 kJ/mol)

| isomer | ΔH relative to the lowest isomer listed (kJ/mol) |
| --- | --- |
| CC/N=C/CSC | 0.0 |
| CC/N=C\CSC | 17.9 |

C14H20N2O3S (±1.3 kJ/mol)

| isomer | ΔH relative to the lowest isomer listed (kJ/mol) |
| --- | --- |
| C[C@H]1NSC[C@@H]1Oc1cnccc1CCO[C@H](C)C=O | 0.0 |
| C[C@H](C=O)OCCc1ccncc1O[C@H]1CSN[C@H]1C | 5.2 |
| C[C@H]1NSC[C@H]1Oc1cnccc1CCO[C@H](C)C=O | 7.6 |
| C[C@H](C=O)OCCc1ccncc1O[C@@H]1CSN[C@H]1C | 10.4 |

C6H8N2O3S (±2 kJ/mol)

| isomer | ΔH relative to the lowest isomer listed (kJ/mol) |
| --- | --- |
| C[S@](=O)c1cc(CC(=O)O)n[nH]1 | 0.0 |
| COc1ncc(S(C)(=O)=O)cn1 | 0.6 |